Enthalpies of isomers of C8H12O (computed, gas phase, 298.15 K, machine-learned potential, ±0.4 kcal/mol):

| isomer | ΔH relative to the lowest isomer listed (kcal/mol) |
| --- | --- |
| C/C=C/C=C/CC(C)=O | 0.0 |
| C=CC/C(O)=C/C(=C)C | 12.6 |
| CC(=O)[C@H]1C[C@@H]1C1CC1 | 15.4 |
| C#CCCC(=O)C(C)C | 16.9 |
| C#CCC(=O)C(C)(C)C | 18.1 |
| OCCC#CCC1CC1 | 39.7 |